Relaxed molecules, calculated positions (Å). Atoms in the order of the SMILES, hydrogens last

C[S@@](=O)N(Br)C(=O)O

Angles: C1–S2–O3 106°, C1–S2–N4 96°, O3–S2–N4 110°, S2–N4–Br5 118°, S2–N4–C6 119°, Br5–N4–C6 113°, N4–C6–O7 125°, N4–C6–O8 110°, O7–C6–O8 125°

atom x y z
C1 -1.254 -1.150 -1.144
S2 -1.060 0.194 0.017
O3 -1.809 -0.195 1.210
N4 0.629 -0.046 0.273
Br5 1.182 -1.672 0.996
C6 1.427 1.037 0.663
O7 2.486 0.947 1.214
O8 0.861 2.196 0.282
H9 -0.582 -1.000 -1.985
H10 -1.058 -2.089 -0.632
H11 -2.292 -1.107 -1.465
H12 1.472 2.883 0.570

O=C(O)CC[C@@H](O)[C@H](O)CO

Angles: O1–C2–O3 122°, O1–C2–C4 126°, O3–C2–C4 112°, C2–C4–C5 114°, C4–C5–C6 115°, C5–C6–O7 109°, C5–C6–C8 114°, O7–C6–C8 110°, C6–C8–O9 110°, C6–C8–C10 113°, O9–C8–C10 106°, C8–C10–O11 111°

C6 [C@@H]: H17, O7, C8 clockwise seen from C5
C8 [C@H]: H19, O9, C10 anticlockwise seen from C6

atom x y z
O1 -1.294 -1.447 1.407
C2 -1.752 -0.336 1.543
O3 -3.068 -0.128 1.702
C4 -0.977 0.950 1.586
C5 0.523 0.786 1.381
C6 0.983 0.822 -0.076
O7 2.395 0.716 -0.122
C8 0.350 -0.257 -0.947
O9 0.788 -1.543 -0.518
C10 0.744 -0.136 -2.403
O11 0.129 -1.149 -3.174
H12 -3.493 -0.995 1.679
H13 -1.421 1.629 0.855
H14 -1.192 1.394 2.560
H15 0.855 -0.148 1.835
H16 1.046 1.591 1.894
H17 0.735 1.799 -0.500
H18 2.592 -0.221 -0.020
H19 -0.741 -0.197 -0.891
H20 0.228 -1.796 0.227
H21 1.832 -0.177 -2.490
H22 0.404 0.819 -2.800
H23 0.330 -1.976 -2.728

CC(C)(C)[C@@H](CB(O)O)C(=O)O

Angles: C1–C2–C3 108°, C1–C2–C4 109°, C1–C2–C5 109°, C3–C2–C4 109°, C3–C2–C5 110°, C4–C2–C5 112°, C2–C5–C6 114°, C2–C5–C10 111°, C6–C5–C10 108°, C5–C6–B7 114°, C6–B7–O8 123°, C6–B7–O9 119°, O8–B7–O9 118°, C5–C10–O11 125°, C5–C10–O12 113°, O11–C10–O12 122°

C5 [C@@H]: H22, C6, C10 clockwise seen from C2

atom x y z
C1 1.333 1.562 -1.035
C2 0.778 0.139 -0.987
C3 1.943 -0.830 -1.198
C4 -0.234 -0.050 -2.115
C5 0.136 -0.098 0.413
C6 -1.129 0.723 0.674
B7 -1.709 0.576 2.131
O8 -2.936 1.055 2.501
O9 -0.957 -0.034 3.087
C10 -0.199 -1.557 0.610
O11 -1.222 -2.088 0.254
O12 0.783 -2.244 1.226
H13 2.068 1.723 -0.246
H14 0.548 2.310 -0.930
H15 1.824 1.734 -1.994
H16 2.655 -0.779 -0.374
H17 1.600 -1.861 -1.281
H18 2.466 -0.578 -2.121
H19 -1.011 0.712 -2.088
H20 -0.713 -1.028 -2.061
H21 0.276 0.030 -3.076
H22 0.893 0.150 1.159
H23 -1.902 0.439 -0.043
H24 -0.922 1.783 0.498
H25 -3.427 1.439 1.775
H26 -1.413 -0.075 3.930
H27 0.467 -3.154 1.296

C=C[C@H]1CC[C@@H](CF)CC1

Angles: C1–C2–C3 125°, C2–C3–C4 111°, C2–C3–C10 111°, C4–C3–C10 110°, C3–C4–C5 112°, C4–C5–C6 113°, C5–C6–C7 111°, C5–C6–C9 110°, C7–C6–C9 112°, C6–C7–F8 110°, C6–C9–C10 113°, C3–C10–C9 112°

C6 [C@@H]: H19, C7, C9 clockwise seen from C5

atom x y z
C1 3.590 -0.413 -0.342
C2 2.462 0.037 0.205
C3 1.085 -0.265 -0.297
C4 0.273 -1.016 0.763
C5 -1.149 -1.302 0.286
C6 -1.892 -0.040 -0.159
C7 -2.261 0.812 1.038
F8 -3.027 1.899 0.629
C9 -1.064 0.735 -1.186
C10 0.355 1.018 -0.701
H11 4.558 -0.158 0.069
H12 3.574 -1.050 -1.216
H13 2.517 0.675 1.083
H14 1.172 -0.906 -1.181
H15 0.255 -0.420 1.680
H16 0.775 -1.952 1.013
H17 -1.102 -1.988 -0.564
H18 -1.713 -1.814 1.069
H19 -2.835 -0.336 -0.626
H20 -1.388 1.213 1.551
H21 -2.858 0.240 1.749
H22 -1.011 0.141 -2.102
H23 -1.571 1.666 -1.439
H24 0.334 1.696 0.158
H25 0.919 1.529 -1.482

NC(=O)[C@@H]1O[C@@H]1c1ccc(C(F)(F)F)cc1

Angles: N1–C2–O3 125°, N1–C2–C4 115°, O3–C2–C4 120°, C2–C4–O5 118°, C2–C4–C6 120°, O5–C4–C6 59°, C4–O5–C6 62°, C4–C6–O5 59°, C4–C6–C7 122°, O5–C6–C7 117°, C6–C7–C8 120°, C6–C7–C16 120°, C8–C7–C16 120°, C7–C8–C9 120°, C8–C9–C10 120°, C9–C10–C11 119°, C9–C10–C15 121°, C11–C10–C15 120°, C10–C11–F12 112°, C10–C11–F13 112°, C10–C11–F14 111°, F12–C11–F13 108°, F12–C11–F14 107°, F13–C11–F14 107°, C10–C15–C16 120°, C7–C16–C15 120°

atom x y z
N1 -1.899 -2.195 -0.070
C2 -2.080 -1.609 -1.269
O3 -3.073 -0.991 -1.603
C4 -0.933 -1.757 -2.227
O5 0.243 -2.423 -1.760
C6 0.314 -1.014 -2.005
C7 0.503 -0.132 -0.820
C8 1.462 -0.451 0.138
C9 1.659 0.381 1.231
C10 0.892 1.534 1.364
C11 1.071 2.404 2.574
F12 2.336 2.402 3.005
F13 0.730 3.672 2.333
F14 0.313 1.983 3.597
C15 -0.071 1.856 0.415
C16 -0.264 1.022 -0.679
H17 -1.027 -2.647 0.138
H18 -2.597 -2.075 0.639
H19 -1.232 -1.986 -3.241
H20 0.896 -0.761 -2.884
H21 2.046 -1.354 0.028
H22 2.403 0.139 1.976
H23 -0.667 2.749 0.532
H24 -1.024 1.255 -1.411

COc1ccc([C@@H]2C=CCC[C@@H]2[N+](=O)[O-])cc1

Angles: C1–O2–C3 117°, O2–C3–C4 125°, O2–C3–C17 116°, C4–C3–C17 120°, C3–C4–C5 119°, C4–C5–C6 122°, C5–C6–C7 120°, C5–C6–C16 118°, C7–C6–C16 122°, C6–C7–C8 113°, C6–C7–C12 113°, C8–C7–C12 108°, C7–C8–C9 124°, C8–C9–C10 124°, C9–C10–C11 112°, C10–C11–C12 108°, C7–C12–C11 112°, C7–C12–N13 109°, C11–C12–N13 112°, C12–N13–O14 116°, C12–N13–O15 119°, O14–N13–O15 125°, C6–C16–C17 121°, C3–C17–C16 120°

atom x y z
C1 2.933 -1.849 -3.710
O2 1.979 -0.814 -3.568
C3 1.269 -0.786 -2.412
C4 1.408 -1.707 -1.378
C5 0.620 -1.580 -0.236
C6 -0.304 -0.549 -0.099
C7 -1.109 -0.424 1.178
C8 -2.497 0.104 0.937
C9 -2.905 1.323 1.292
C10 -2.025 2.330 1.974
C11 -0.550 1.938 1.916
C12 -0.437 0.466 2.241
N13 0.991 0.030 2.394
O14 1.168 -1.067 2.908
O15 1.875 0.759 1.980
C16 -0.436 0.360 -1.154
C17 0.339 0.248 -2.295
H18 2.457 -2.831 -3.681
H19 3.694 -1.793 -2.932
H20 3.395 -1.698 -4.680
H21 2.116 -2.520 -1.443
H22 0.741 -2.296 0.565
H23 -1.189 -1.425 1.610
H24 -3.177 -0.566 0.426
H25 -3.928 1.615 1.088
H26 -2.343 2.435 3.017
H27 -2.165 3.310 1.518
H28 -0.143 2.118 0.922
H29 0.036 2.527 2.618
H30 -0.886 0.244 3.208
H31 -1.164 1.156 -1.087
H32 0.238 0.947 -3.112